Computed geometry (isolated molecules, Å, at the energy minimum)

**CO/C(CC(C)(C)C)=N\COC(F)(F)F, C9H16F3NO2**

31
CO/C(CC(C)(C)C)=N\COC(F)(F)F
C 1.09 2.88 -1.26
O 1.22 2.05 -0.11
C 0.45 0.94 0.04
C -0.56 0.64 -1.04
C -1.40 -0.64 -0.92
C -2.29 -0.60 0.33
C -2.30 -0.67 -2.15
C -0.53 -1.89 -0.91
N 0.61 0.21 1.06
C 1.61 0.63 2.00
O 1.63 -0.27 3.11
C 2.44 -1.33 2.99
F 2.29 -2.09 4.06
F 3.73 -0.98 2.91
F 2.18 -2.07 1.91
H 1.38 2.34 -2.17
H 0.07 3.26 -1.37
H 1.77 3.71 -1.10
H -0.03 0.61 -1.99
H -1.24 1.49 -1.11
H -2.96 -1.47 0.33
H -1.70 -0.62 1.24
H -2.91 0.30 0.33
H -2.95 0.21 -2.20
H -1.71 -0.71 -3.07
H -2.94 -1.56 -2.13
H 0.11 -1.92 -1.80
H -1.16 -2.78 -0.93
H 0.10 -1.93 -0.03
H 1.39 1.60 2.43
H 2.61 0.67 1.55

Rotational constants (GHz): 0.845, 0.325, 0.263

**CO/C(CC(C)(C)C)=N/CP(C)C, C10H22NOP**

35
CO/C(CC(C)(C)C)=N/CP(C)C
C 2.76 1.64 -1.10
O 1.85 0.71 -1.67
C 0.64 0.62 -1.07
C -0.20 -0.43 -1.75
C 0.02 -1.88 -1.26
C -0.46 -2.04 0.18
C -0.80 -2.79 -2.17
C 1.49 -2.27 -1.35
N 0.37 1.39 -0.10
C -0.90 1.33 0.58
P -0.61 1.08 2.39
C 0.05 2.74 2.79
C -2.34 1.29 2.96
H 2.36 2.65 -1.14
H 3.67 1.56 -1.69
H 2.96 1.39 -0.06
H -1.25 -0.18 -1.64
H 0.05 -0.38 -2.81
H 0.08 -1.39 0.86
H -0.30 -3.07 0.51
H -1.52 -1.82 0.27
H -0.71 -3.83 -1.85
H -1.86 -2.51 -2.14
H -0.46 -2.72 -3.20
H 1.88 -2.12 -2.36
H 2.11 -1.69 -0.67
H 1.60 -3.33 -1.10
H -1.41 2.29 0.45
H -1.58 0.54 0.23
H 0.21 2.82 3.87
H -0.62 3.53 2.47
H 1.01 2.87 2.29
H -2.80 2.19 2.55
H -2.93 0.43 2.67
H -2.36 1.35 4.05

Rotational constants (GHz): 0.903, 0.431, 0.330

**CO/C(CC(C)(C)C)=N\CP(C)C, C10H22NOP**

35
CO/C(CC(C)(C)C)=N\CP(C)C
C -1.68 -0.51 -1.95
O -0.64 -1.06 -1.16
C -0.12 -0.32 -0.14
C -0.10 1.18 -0.24
C 1.16 1.77 -0.93
C 2.42 1.38 -0.17
C 1.01 3.29 -0.92
C 1.27 1.29 -2.38
N 0.42 -0.89 0.86
C 0.41 -2.34 0.93
P -0.92 -3.02 2.03
C -2.40 -2.17 1.35
C -0.66 -1.99 3.53
H -2.04 -1.32 -2.58
H -2.50 -0.15 -1.33
H -1.32 0.30 -2.59
H -0.98 1.55 -0.75
H -0.12 1.56 0.79
H 2.58 0.30 -0.18
H 2.36 1.69 0.87
H 3.29 1.86 -0.62
H 0.11 3.60 -1.45
H 1.87 3.76 -1.40
H 0.95 3.66 0.11
H 0.42 1.62 -2.97
H 1.33 0.20 -2.44
H 2.17 1.70 -2.83
H 0.31 -2.83 -0.04
H 1.35 -2.66 1.38
H -3.24 -2.37 2.01
H -2.63 -2.57 0.37
H -2.25 -1.09 1.28
H -0.62 -0.93 3.29
H -1.47 -2.18 4.23
H 0.28 -2.28 4.01

Rotational constants (GHz): 1.210, 0.370, 0.328

**CO/C(CC(C)(C)C)=N/C[N+](=O)[O-], C8H16N2O3**

29
CO/C(CC(C)(C)C)=N/C[N+](=O)[O-]
C -0.97 -0.01 -3.16
O -0.01 -0.21 -2.12
C -0.18 0.49 -1.00
C 0.90 0.18 -0.00
C 0.67 -1.09 0.84
C 0.47 -2.32 -0.04
C 1.92 -1.29 1.70
C -0.54 -0.93 1.76
N -1.18 1.29 -0.91
C -1.32 2.09 0.25
N -0.57 3.40 0.11
O 0.47 3.40 -0.52
O -1.04 4.36 0.70
H -0.65 -0.64 -3.98
H -0.99 1.04 -3.45
H -1.96 -0.29 -2.81
H 1.04 1.03 0.66
H 1.82 0.06 -0.57
H -0.46 -2.26 -0.61
H 0.42 -3.22 0.58
H 1.29 -2.44 -0.75
H 2.80 -1.45 1.07
H 2.10 -0.42 2.33
H 1.80 -2.16 2.34
H -0.70 -1.84 2.34
H -0.39 -0.11 2.47
H -1.45 -0.73 1.19
H -0.94 1.67 1.18
H -2.36 2.39 0.39

Rotational constants (GHz): 1.023, 0.540, 0.418

**CO/C(CC(C)(C)C)=N\C[N+](=O)[O-], C8H16N2O3**

29
CO/C(CC(C)(C)C)=N\C[N+](=O)[O-]
C -1.53 -1.22 1.86
O -0.20 -1.38 1.39
C 0.11 -1.16 0.09
C -0.84 -0.43 -0.81
C -0.54 1.09 -0.95
C -0.54 1.79 0.41
C 0.80 1.31 -1.64
C -1.65 1.68 -1.82
N 1.25 -1.53 -0.35
C 2.12 -2.17 0.58
N 2.70 -1.21 1.61
O 2.44 -0.03 1.53
O 3.42 -1.73 2.44
H -1.86 -0.19 1.79
H -1.51 -1.52 2.90
H -2.22 -1.87 1.31
H -0.75 -0.88 -1.79
H -1.87 -0.55 -0.48
H 0.21 1.36 1.07
H -1.52 1.73 0.89
H -0.30 2.84 0.27
H 0.96 2.38 -1.80
H 0.84 0.81 -2.60
H 1.62 0.93 -1.03
H -1.49 2.74 -1.97
H -1.68 1.20 -2.80
H -2.63 1.55 -1.35
H 1.64 -2.94 1.18
H 2.99 -2.58 0.07

Rotational constants (GHz): 1.285, 0.515, 0.460

**CO/C(CC(C)(C)C)=N\C[Si](C)(C)C, C11H25NOSi**

39
CO/C(CC(C)(C)C)=N\C[Si](C)(C)C
C -0.66 -0.81 -2.40
O 0.29 -0.44 -1.42
C -0.13 0.25 -0.31
C -1.32 1.16 -0.40
C -1.00 2.60 -0.84
C -0.04 3.26 0.15
C -2.32 3.38 -0.85
C -0.39 2.64 -2.24
N 0.53 0.17 0.78
C 1.69 -0.70 0.84
Si 1.19 -2.39 1.52
C 0.50 -2.16 3.24
C -0.11 -3.15 0.42
C 2.71 -3.48 1.57
H -0.14 -1.47 -3.09
H -1.05 0.05 -2.94
H -1.49 -1.36 -1.94
H -1.75 1.20 0.60
H -2.08 0.75 -1.07
H -0.45 3.24 1.16
H 0.92 2.74 0.18
H 0.13 4.30 -0.14
H -3.03 2.93 -1.55
H -2.77 3.38 0.14
H -2.15 4.41 -1.15
H -0.15 3.67 -2.51
H -1.09 2.26 -2.98
H 0.53 2.05 -2.29
H 2.41 -0.26 1.54
H 2.20 -0.82 -0.12
H -0.34 -1.48 3.22
H 1.25 -1.75 3.92
H 0.16 -3.11 3.66
H -0.99 -2.52 0.37
H -0.42 -4.12 0.80
H 0.27 -3.29 -0.60
H 3.13 -3.61 0.57
H 2.47 -4.47 1.96
H 3.48 -3.05 2.20

Rotational constants (GHz): 1.128, 0.297, 0.272